Geometry and vibrations (computed, isolated molecules, Å, at the energy minimum)

C=Cc1cc(N(C)C)on1, C7H10N2O:

20
C=Cc1cc(N(C)C)on1
C 0.1160 0.6127 0.4248
C -0.8810 0.6693 1.4364
C -0.5775 2.9285 2.3711
H 2.2390 0.0154 -1.1751
H 0.8067 1.3768 0.1246
C 1.5804 -0.5561 -1.8247
N -1.5681 -0.4466 1.5211
H 1.0521 0.1356 -2.4906
C -1.2221 1.7600 2.3402
H -2.0503 1.5646 3.0081
H -0.5937 -3.0101 -1.0430
O -1.0188 -1.2965 0.5442
H -0.7466 -1.9727 -2.4729
N 0.6725 -1.3493 -1.0229
C -0.0446 -2.3896 -1.7428
H -0.8677 3.7060 3.0609
H 0.2539 3.1337 1.7113
C -0.0218 -0.6481 -0.0800
H 0.6818 -3.0069 -2.2655
H 2.1897 -1.2266 -2.4252

Vibrational wavenumbers, cm⁻¹: 59, 106, 124, 142, 186, 203, 243, 264, 366, 378, 464, 527, 580, 582, 696, 709, 722, 776, 934, 934, 942, 1009, 1018, 1031, 1043, 1089, 1131, 1167, 1179, 1243, 1299, 1314, 1389, 1430, 1451, 1471, 1498, 1501, 1505, 1513, 1517, 1541, 1654, 1692, 2996, 3003, 3099, 3109, 3142, 3157, 3167, 3190, 3250, 3289
Zero-point energy: 103.0 kcal/mol
Entropy at 298.15 K (vibrations below 60 cm^-1 counted as 60): 411.9 J/(mol K)
Rotational constants (GHz): 3.280, 0.802, 0.654

O=C(N[C@@]1(OC(F)(F)F)CCCO1)[C@H]1CNCOC1, C10H15F3N2O4:

34
O=C(N[C@@]1(OC(F)(F)F)CCCO1)[C@H]1CNCOC1
H 1.4101 -4.4918 1.0442
H -0.0642 5.3937 -1.8684
C -0.4983 0.4651 -0.2694
F 2.1077 -2.4165 2.7937
C -1.0545 2.2175 -1.9747
H -1.8843 -2.0117 1.0301
O 0.3053 -1.3901 1.9772
H -1.3348 -4.6511 0.4891
O -1.6009 0.3994 0.2392
C 0.2115 -1.7378 0.5579
N 0.3912 -0.5757 -0.2476
O 0.6148 4.0139 -0.5698
H 1.0439 2.5408 0.7428
H 0.0920 3.4548 -3.1237
H -1.1788 1.5168 -2.7990
C -1.1069 -2.4733 0.4344
C -0.4111 4.4532 -1.4521
H -1.3278 4.6159 -0.8752
O 1.2063 -2.6236 0.1998
F 2.3694 -0.5467 1.7659
C 0.7366 -3.9804 0.3618
N -0.7083 3.5288 -2.5082
H 0.9300 1.5115 -1.4969
C 1.5183 -1.2469 2.5271
H 0.7846 -4.4521 -0.6181
F 1.3767 -0.6033 3.6766
C 0.2369 2.8093 0.0637
H 1.3337 -0.4157 -0.5598
H -1.4003 -2.4592 -0.6140
C -0.6915 -3.8710 0.8871
H -0.6809 2.9542 0.6456
H -2.0123 2.2938 -1.4580
C -0.0097 1.7079 -0.9745
H -0.7043 -3.9297 1.9731

Vibrational wavenumbers, cm⁻¹: 8, 32, 46, 55, 74, 83, 113, 155, 167, 176, 215, 224, 266, 291, 312, 346, 359, 403, 421, 469, 476, 484, 499, 536, 606, 610, 625, 639, 707, 721, 753, 791, 795, 821, 867, 898, 906, 908, 923, 945, 952, 969, 998, 1013, 1034, 1045, 1070, 1099, 1117, 1129, 1154, 1180, 1189, 1197, 1200, 1218, 1228, 1237, 1257, 1267, 1280, 1310, 1322, 1333, 1346, 1354, 1365, 1374, 1383, 1405, 1415, 1424, 1488, 1495, 1502, 1504, 1505, 1516, 1535, 1542, 1757, 3004, 3014, 3044, 3056, 3072, 3085, 3090, 3105, 3111, 3126, 3142, 3144, 3186, 3521, 3634
Zero-point energy: 169.8 kcal/mol
Entropy at 298.15 K (vibrations below 60 cm^-1 counted as 60): 562.1 J/(mol K)
Rotational constants (GHz): 0.706, 0.213, 0.182

CS(=O)(=O)c1ncccc1B(O)O, C6H8BNO4S:

21
CS(=O)(=O)c1ncccc1B(O)O
H 2.2377 -1.8868 1.0558
O -2.4222 0.6106 0.7453
H -0.3380 -3.9595 1.2420
O 0.1798 -3.1517 1.2640
H -1.4028 3.0332 -0.2610
C 1.8397 -0.9378 0.7262
C 2.6524 0.1866 0.6780
C -1.6932 2.3538 -1.0538
H 3.6939 0.1355 0.9589
C 0.0678 0.4104 -0.0344
H 2.6917 2.2902 0.2089
H -1.0383 2.4467 -1.9132
H -2.7344 2.4960 -1.3365
C 2.0987 1.3874 0.2644
O -1.9793 -0.1689 -1.5606
B -0.3406 -2.2193 0.4138
N 0.8138 1.5070 -0.0810
S -1.6463 0.7015 -0.4548
H -1.7450 -1.8320 -0.9005
C 0.4931 -0.8683 0.3517
O -1.4285 -2.5346 -0.3131

Vibrational wavenumbers, cm⁻¹: 39, 88, 99, 139, 190, 211, 222, 275, 284, 295, 359, 379, 391, 460, 518, 534, 548, 564, 580, 664, 680, 762, 782, 791, 816, 826, 978, 980, 984, 1017, 1032, 1069, 1085, 1128, 1149, 1168, 1196, 1244, 1295, 1346, 1357, 1370, 1424, 1448, 1456, 1460, 1489, 1600, 1624, 3071, 3177, 3186, 3202, 3203, 3216, 3649, 3857
Zero-point energy: 95.7 kcal/mol
Entropy at 298.15 K (vibrations below 60 cm^-1 counted as 60): 450.7 J/(mol K)
Rotational constants (GHz): 0.916, 0.750, 0.457

C=C(C)[C@@H]1N[C@H]1NC(C)=O, C7H12N2O:

22
C=C(C)[C@@H]1N[C@H]1NC(C)=O
C -1.2757 -2.5614 2.3451
H 1.2058 -0.7320 -0.6946
C 0.8699 2.1943 -2.1545
N -1.2418 -1.2474 0.3007
H 2.7360 1.2025 0.2313
H 2.1824 2.8679 0.0234
C 1.0697 1.4092 -1.0947
H -0.3441 -3.1025 2.5031
H -1.6990 -2.3289 3.3176
H -1.4360 0.7827 -0.2931
C -0.9645 -1.2697 1.6322
H 1.2525 1.7168 1.0120
H -1.9612 -3.1958 1.7875
C 1.8547 1.8345 0.1101
H 0.3258 1.8579 -3.0268
O -0.4831 -0.3047 2.2002
N -0.5593 -0.4538 -1.8737
H 1.2646 3.2000 -2.1818
C 0.5063 0.0412 -0.9892
H -0.8820 0.2897 -2.4811
H -1.5414 -2.0769 -0.1796
C -0.8794 -0.1236 -0.4940

Vibrational wavenumbers, cm⁻¹: 34, 45, 60, 75, 98, 182, 198, 249, 332, 377, 390, 417, 471, 530, 545, 613, 660, 714, 828, 891, 905, 916, 972, 994, 1013, 1020, 1044, 1060, 1075, 1085, 1136, 1184, 1242, 1263, 1285, 1295, 1375, 1403, 1418, 1452, 1468, 1479, 1487, 1495, 1504, 1535, 1708, 1745, 3032, 3057, 3097, 3133, 3135, 3146, 3148, 3160, 3162, 3232, 3528, 3649
Zero-point energy: 116.9 kcal/mol
Entropy at 298.15 K (vibrations below 60 cm^-1 counted as 60): 445.7 J/(mol K)
Rotational constants (GHz): 2.648, 0.773, 0.635

COC(=O)CC=[N+]=[N-], C4H6N2O2:

14
COC(=O)CC=[N+]=[N-]
O 0.5846 0.4271 -1.2129
H -0.6111 -3.0267 -1.6322
H 0.8981 -2.0865 -1.8038
C -0.0650 -0.1243 -0.3654
H -0.5945 -1.4941 -2.5492
N 2.0276 2.3020 2.3954
C -0.1823 -2.0339 -1.7012
H -1.5639 0.4025 1.0351
H -0.4408 2.7204 0.6290
O -0.5322 -1.3777 -0.4765
C -0.4779 0.4728 0.9666
N 1.0751 2.1101 1.8001
C -0.0304 1.8806 1.1611
H -0.0871 -0.1722 1.7539

Vibrational wavenumbers, cm⁻¹: 9, 35, 146, 167, 191, 229, 310, 399, 452, 527, 548, 631, 701, 900, 914, 1028, 1084, 1186, 1206, 1211, 1228, 1248, 1364, 1444, 1455, 1479, 1497, 1509, 1806, 2132, 3062, 3067, 3108, 3150, 3182, 3250
Zero-point energy: 65.6 kcal/mol
Entropy at 298.15 K (vibrations below 60 cm^-1 counted as 60): 387.0 J/(mol K)
Rotational constants (GHz): 6.178, 0.959, 0.923